Calculated forces (±0.009 eV/Å), one bond to hydrogen stretched or pressed. Atoms in the order of the SMILES, hydrogens last

molecule,bond,relaxed length (Å),length (Å),"force on H, away from its neighbour (eV/Å)",energy above the relaxed shape (eV)
CC(=O)[C@@H]1O[C@H]1c1ccccc1,C6–H17,1.086,1.302,-3.969,0.529
O[C@@H](/C=C\c1cccs1)c1ccc(Cl)cc1,C2–H18,1.092,1.311,-3.776,0.509